# Electron affinities of radicals (computed, gas phase, 298.15 K, ±0.5 kcal/mol)

{"radical": "CSCC(C)[CH]C=O", "anion": "CSCC(C)[CH-]C=O", "electron_affinity_kcal_per_mol": 47.1}